Computed bond lengths and angles (isolated molecules, atoms numbered as in the SMILES, hydrogens last):

OOCC1CC1:

| bond | length (Å) |
| --- | --- |
| O1-O2 | 1.448 |
| O2-C3 | 1.421 |
| C3-C4 | 1.497 |
| C4-C5 | 1.504 |
| C5-C6 | 1.501 |
| C6-C4 | 1.504 |

| angle | value (degrees) |
| --- | --- |
| O1-O2-C3 | 107.1 |
| O2-C3-C4 | 113.9 |
| C3-C4-C5 | 119.8 |
| C3-C4-C6 | 117.8 |
| C5-C4-C6 | 59.9 |
| C4-C5-C6 | 60.1 |
| C5-C6-C4 | 60.1 |

OOCC1CCC1:

| bond | length (Å) |
| --- | --- |
| O1-O2 | 1.454 |
| O2-C3 | 1.421 |
| C3-C4 | 1.504 |
| C4-C5 | 1.544 |
| C5-C6 | 1.545 |
| C6-C7 | 1.545 |
| C7-C4 | 1.546 |

| angle | value (degrees) |
| --- | --- |
| O1-O2-C3 | 106.2 |
| O2-C3-C4 | 113.1 |
| C3-C4-C5 | 118.6 |
| C3-C4-C7 | 117.3 |
| C5-C4-C7 | 88.3 |
| C4-C5-C6 | 88.2 |
| C5-C6-C7 | 88.3 |
| C6-C7-C4 | 88.1 |

OOCCl:

| bond | length (Å) |
| --- | --- |
| O1-O2 | 1.443 |
| O2-C3 | 1.379 |
| C3-Cl4 | 1.797 |

| angle | value (degrees) |
| --- | --- |
| O1-O2-C3 | 107.1 |
| O2-C3-Cl4 | 112.1 |